## Enthalpies of isomers (calculated, gas phase, 298.15 K)

### C10H12OS (±0.2 kcal/mol)

isomer: enthalpy above the lowest of these (kcal/mol)
C=C[C@H](C#CC)S/C=C\C(C)=O: 1.7
C=C[C@H](C#CC)S/C=C/C(C)=O: 0.0

### C9H18N2O2 (±0.2 kcal/mol)

CC(C)(C)CNC(=O)[C@H](N)[C@@H]1CO1: 0.9
CC(C)(C)CNC(=O)[C@H](N)[C@H]1CO1: 0.0

### C9H14O4 (±0.2 kcal/mol)

C=C[C@H](O/C=C\COC)C(=O)OC: 1.5
C=C[C@H](O/C=C/COC)C(=O)OC: 0.0

### C9H13N3O (±0.6 kcal/mol)

NC(=O)[C@H]1CCCc2[nH]ncc2C1: 1.1
NCC(=O)Nc1cccc(CN)c1: 0.0

### C4H5NO3S (±0.4 kcal/mol)

C#CN(C(=O)O)[S@](C)=O: 54.7
CSC(=O)C(=O)C(N)=O: 1.1
O=C1N[C@H](C(=O)O)[C@@H]1S: 0.0

### C8H10O4 (±0.2 kcal/mol)

C=CO[C@H](/C=C\C(=O)O)C(C)=O: 1.0
C=CO[C@H](/C=C/C(=O)O)C(C)=O: 0.0

### C18H27F3N2O (±0.3 kcal/mol)

COC(C)(C)[C@H]1CCC[C@H]([C@@](C)(c2ccncn2)C(F)F)[C@H](F)C1: 2.9
COC(C)(C)[C@H]1CCC[C@H]([C@@](C)(c2ccncn2)C(F)F)[C@@H](F)C1: 2.2
COC(C)(C)[C@H]1CCC[C@@H]([C@](C)(c2ccncn2)C(F)F)[C@@H](F)C1: 1.9
COC(C)(C)[C@H]1CCC[C@@H]([C@@](C)(c2ccncn2)C(F)F)[C@H](F)C1: 0.0

### C8H9NO2 (±0.5 kcal/mol)

C#CCC[C@](O)(C#N)C(C)=O: 50.7
N#CC[C@H](O)Cc1ccco1: 20.6
O=CC[C@H](O)c1ccncc1: 12.5
O=C(CO)Cc1ccncc1: 9.9
NCC(=O)Oc1ccccc1: 0.0